## Acidities of CC1CCC2OCC2N1, calculated (gas phase, 298.15 K, from a machine-learned potential, ±2 kJ/mol)

ion formed        atom  deprotonation enthalpy (kJ/mol)
CC1CCC2OCC2[N-]1  N     1598